**Geometry of C#C[C@]1(S)CS[C@](S)(B(O)O)[C@@H](F)C1, C7H10BFO2S3 (calculated, gas phase, Å, at the energy minimum)**

24
C7H10BFO2S3
C 0.27 2.87 1.84
C 0.09 1.68 1.83
C -0.15 0.23 1.84
S -0.69 -0.15 3.56
C 1.13 -0.55 1.54
S 1.78 -0.24 -0.12
C 0.33 -0.66 -1.13
S 0.08 -2.47 -1.04
B 0.63 -0.15 -2.62
O 1.28 1.02 -2.84
O 0.17 -0.87 -3.66
C -0.87 0.14 -0.59
F -1.97 -0.15 -1.39
C -1.25 -0.15 0.85
H 0.44 3.91 1.85
H -0.91 -1.45 3.33
H 1.93 -0.25 2.22
H 0.94 -1.61 1.66
H -0.93 -2.51 -1.92
H 1.61 1.44 -2.04
H 0.36 -0.45 -4.50
H -0.65 1.20 -0.71
H -2.16 0.40 1.08
H -1.46 -1.22 0.95

Rotational constants (GHz): 0.818, 0.353, 0.327